Bond lengths and angles, calculated (isolated molecules, atoms numbered as in the SMILES, hydrogens last)

CC(=O)NCSCOC(F)(F)F:

bond	length (Å)
C1-C2	1.506
C2=O3	1.216
C2-N4	1.370
N4-C5	1.433
C5-S6	1.819
S6-C7	1.776
C7-O8	1.448
O8-C9	1.343
C9-F10	1.334
C9-F11	1.338
C9-F12	1.320

angle	value (degrees)
C1-C2-O3	122.6
C1-C2-N4	115.1
O3-C2-N4	122.2
C2-N4-C5	120.0
N4-C5-S6	114.2
C5-S6-C7	98.4
S6-C7-O8	109.6
C7-O8-C9	114.7
O8-C9-F10	112.5
O8-C9-F11	112.4
O8-C9-F12	108.1
F10-C9-F11	106.7
F10-C9-F12	108.6
F11-C9-F12	108.3

CC(=O)NCSCS(C)(=O)=O:

bond	length (Å)
C1-C2	1.507
C2=O3	1.218
C2-N4	1.366
N4-C5	1.427
C5-S6	1.829
S6-C7	1.793
C7-S8	1.788
S8-C9	1.762
S8=O10	1.441
S8=O11	1.432

angle	value (degrees)
C1-C2-O3	122.6
C1-C2-N4	115.1
O3-C2-N4	122.3
C2-N4-C5	119.9
N4-C5-S6	115.6
C5-S6-C7	101.7
S6-C7-S8	116.9
C7-S8-C9	104.6
C7-S8-O10	108.3
C7-S8-O11	107.0
C9-S8-O10	108.1
C9-S8-O11	108.9
O10-S8-O11	119.1

CC(=O)NCSCc1ccc(C#N)cc1:

bond	length (Å)
C1-C2	1.507
C2=O3	1.220
C2-N4	1.361
N4-C5	1.441
C5-S6	1.810
S6-C7	1.820
C7-C8	1.501
C8:C9	1.398
C9:C10	1.383
C10:C11	1.399
C11-C12	1.434
C12#N13	1.158
C11:C14	1.393
C14:C15	1.390
C15:C8	1.394

angle	value (degrees)
C1-C2-O3	121.9
C1-C2-N4	115.5
O3-C2-N4	122.5
C2-N4-C5	122.7
N4-C5-S6	114.6
C5-S6-C7	100.1
S6-C7-C8	112.8
C7-C8-C9	120.1
C7-C8-C15	120.6
C9-C8-C15	119.3
C8-C9-C10	120.8
C9-C10-C11	119.5
C10-C11-C12	119.8
C10-C11-C14	120.2

CC(=O)NCSCc1ccc([N+](=O)[O-])cc1:

bond	length (Å)
C1-C2	1.507
C2=O3	1.220
C2-N4	1.361
N4-C5	1.440
C5-S6	1.809
S6-C7	1.818
C7-C8	1.501
C8:C9	1.398
C9:C10	1.384
C10:C11	1.389
C11-N12	1.468
N12=O13	1.223
N12-O14	1.222
C11:C15	1.384
C15:C16	1.391
C16:C8	1.394

angle	value (degrees)
C1-C2-O3	121.9
C1-C2-N4	115.5
O3-C2-N4	122.6
C2-N4-C5	122.8
N4-C5-S6	114.1
C5-S6-C7	99.8
S6-C7-C8	112.9
C7-C8-C9	119.9
C7-C8-C16	120.7
C9-C8-C16	119.4
C8-C9-C10	120.9
C9-C10-C11	118.3
C10-C11-N12	118.8
C10-C11-C15	122.3

CC(=O)OCSCC#N:

bond	length (Å)
C1-C2	1.493
C2=O3	1.204
C2-O4	1.359
O4-C5	1.423
C5-S6	1.796
S6-C7	1.813
C7-C8	1.461
C8#N9	1.156

angle	value (degrees)
C1-C2-O3	126.0
C1-C2-O4	110.9
O3-C2-O4	123.1
C2-O4-C5	115.8
O4-C5-S6	113.8
C5-S6-C7	100.8
S6-C7-C8	112.5
C7-C8-N9	178.8

CC(=O)OCSCC(=O)O:

bond	length (Å)
C1-C2	1.494
C2=O3	1.205
C2-O4	1.350
O4-C5	1.426
C5-S6	1.793
S6-C7	1.796
C7-C8	1.511
C8=O9	1.200
C8-O10	1.347

angle	value (degrees)
C1-C2-O3	125.8
C1-C2-O4	110.8
O3-C2-O4	123.4
C2-O4-C5	115.9
O4-C5-S6	114.4
C5-S6-C7	102.0
S6-C7-C8	115.2
C7-C8-O9	127.2
C7-C8-O10	109.6
O9-C8-O10	123.1